## Calculated geometry and vibrations (isolated molecules, Å, at the energy minimum)

### C#CC[C@](N)(O)CC#CC, C8H11NO

21
C#CC[C@](N)(O)CC#CC C8H11NO
C 2.309 -2.088 2.275
C 1.549 -1.261 1.839
C 0.597 -0.283 1.323
C -0.479 -0.923 0.434
N -1.174 -1.926 1.183
O 0.117 -1.516 -0.715
C -1.495 0.140 -0.007
C -0.892 1.149 -0.876
C -0.339 1.942 -1.599
C 0.301 2.925 -2.469
H 2.990 -2.809 2.653
H 0.106 0.220 2.157
H 1.122 0.474 0.741
H -1.801 -2.428 0.567
H -0.505 -2.598 1.542
H 0.417 -0.806 -1.293
H -2.299 -0.370 -0.541
H -1.929 0.603 0.879
H 0.165 2.661 -3.516
H 1.369 2.981 -2.268
H -0.126 3.912 -2.308

Frequencies (harmonic, cm-1): 20, 55, 65, 100, 137, 208, 247, 304, 323, 328, 357, 378, 391, 403, 416, 444, 520, 640, 641, 657, 778, 810, 890, 892, 927, 984, 1037, 1057, 1059, 1106, 1150, 1167, 1226, 1259, 1312, 1319, 1394, 1419, 1426, 1471, 1476, 1492, 1494, 1670, 2178, 2315, 3050, 3053, 3055, 3102, 3107, 3125, 3126, 3464, 3497, 3580, 3776
Zero-point energy: 454 kJ/mol
Entropy at 298.15 K (vibrations below 60 cm^-1 counted as 60): 448.7 J/(mol K)
Rotational constants (GHz): 2.263, 0.718, 0.619

### C#CC[C@](N)(O)CC(=O)OC, C7H11NO3

22
C#CC[C@](N)(O)CC(=O)OC C7H11NO3
C 0.037 -3.844 -2.168
C 0.041 -2.642 -2.078
C 0.073 -1.188 -1.947
C -0.089 -0.723 -0.499
N 0.939 -1.331 0.311
O -1.415 -1.078 -0.130
C 0.073 0.796 -0.453
C -0.133 1.366 0.923
O -0.590 0.763 1.870
O 0.236 2.646 0.984
C 0.031 3.272 2.259
H 0.019 -4.901 -2.257
H 1.022 -0.814 -2.330
H -0.733 -0.752 -2.537
H 0.883 -2.338 0.216
H 0.785 -1.106 1.285
H -1.532 -0.773 0.777
H 1.061 1.089 -0.803
H -0.666 1.260 -1.109
H 0.600 2.755 3.027
H 0.381 4.290 2.139
H -1.023 3.254 2.520

Frequencies (harmonic, cm-1): 35, 74, 91, 113, 155, 174, 185, 265, 293, 328, 345, 376, 391, 406, 421, 499, 538, 603, 640, 659, 663, 742, 831, 884, 906, 925, 941, 969, 1026, 1039, 1113, 1185, 1198, 1214, 1234, 1236, 1274, 1311, 1357, 1392, 1449, 1468, 1473, 1484, 1498, 1508, 1666, 1770, 2180, 3061, 3065, 3070, 3112, 3124, 3154, 3186, 3464, 3499, 3583, 3772
Zero-point energy: 470 kJ/mol
Entropy at 298.15 K (vibrations below 60 cm^-1 counted as 60): 451.3 J/(mol K)
Rotational constants (GHz): 3.558, 0.508, 0.492

### C#CC[C@](N)(O)CCO, C6H11NO2

20
C#CC[C@](N)(O)CCO C6H11NO2
C -1.794 2.227 2.158
C -1.602 1.700 1.090
C -1.286 1.018 -0.163
C -0.139 0.016 0.028
N -0.572 -0.997 0.954
O 1.029 0.727 0.466
C 0.231 -0.611 -1.312
C 1.424 -1.554 -1.261
O 2.657 -0.884 -1.093
H -1.997 2.708 3.083
H -2.165 0.490 -0.531
H -0.984 1.751 -0.910
H -0.901 -0.577 1.814
H 0.191 -1.619 1.183
H 0.800 1.203 1.271
H -0.643 -1.158 -1.667
H 0.453 0.186 -2.022
H 1.282 -2.310 -0.480
H 1.492 -2.089 -2.206
H 2.524 -0.228 -0.402

Frequencies (harmonic, cm-1): 46, 77, 121, 196, 241, 300, 327, 336, 376, 397, 410, 437, 482, 489, 519, 638, 646, 668, 791, 846, 875, 900, 935, 969, 1005, 1037, 1114, 1121, 1184, 1215, 1238, 1290, 1299, 1324, 1370, 1396, 1451, 1466, 1470, 1475, 1529, 1667, 2171, 2997, 3053, 3068, 3094, 3108, 3120, 3459, 3506, 3597, 3783, 3790
Zero-point energy: 445 kJ/mol
Entropy at 298.15 K (vibrations below 60 cm^-1 counted as 60): 407.6 J/(mol K)
Rotational constants (GHz): 3.778, 0.894, 0.860

### C#CC[C@](N)(O)CF, C5H8FNO

16
C#CC[C@](N)(O)CF C5H8FNO
C -1.927 -1.637 1.690
C -1.536 -0.709 1.028
C -1.025 0.377 0.200
C 0.483 0.247 -0.058
N 0.917 -1.055 -0.502
O 1.129 0.562 1.158
C 0.923 1.279 -1.082
F 0.333 1.018 -2.313
H -2.284 -2.439 2.287
H -1.543 0.383 -0.759
H -1.207 1.334 0.690
H 0.752 -1.162 -1.494
H 0.399 -1.779 -0.018
H 1.958 0.076 1.143
H 2.003 1.230 -1.208
H 0.626 2.276 -0.762

Frequencies (harmonic, cm-1): 79, 120, 145, 220, 267, 323, 342, 358, 394, 411, 470, 546, 624, 641, 664, 807, 896, 924, 941, 996, 1044, 1080, 1129, 1177, 1251, 1284, 1314, 1380, 1402, 1431, 1475, 1508, 1662, 2179, 3058, 3076, 3108, 3143, 3464, 3497, 3588, 3816
Zero-point energy: 336 kJ/mol
Entropy at 298.15 K (vibrations below 60 cm^-1 counted as 60): 380.9 J/(mol K)
Rotational constants (GHz): 3.451, 1.340, 1.218

### C#CC[C@](N)(O)CN(C)C, C7H14N2O

24
C#CC[C@](N)(O)CN(C)C C7H14N2O
C -2.777 1.120 2.162
C -2.589 0.599 1.091
C -2.320 0.000 -0.214
C -0.878 0.207 -0.705
N -0.603 1.620 -0.819
O -0.773 -0.371 -1.997
C 0.106 -0.532 0.207
N 1.492 -0.176 -0.056
C 2.090 -1.015 -1.086
C 2.289 -0.248 1.157
H -2.958 1.567 3.108
H -2.519 -1.071 -0.185
H -2.985 0.436 -0.960
H 0.404 1.743 -0.772
H -1.011 2.123 -0.042
H -1.033 0.328 -2.604
H -0.135 -0.244 1.230
H -0.066 -1.615 0.115
H 1.493 -0.971 -1.990
H 2.160 -2.065 -0.762
H 3.095 -0.656 -1.302
H 3.307 0.071 0.938
H 2.332 -1.266 1.572
H 1.876 0.417 1.914

Frequencies (harmonic, cm-1): 47, 77, 106, 142, 189, 246, 263, 279, 300, 318, 344, 369, 385, 395, 432, 453, 478, 557, 624, 644, 659, 817, 871, 906, 932, 956, 969, 1034, 1069, 1077, 1106, 1126, 1153, 1197, 1225, 1242, 1299, 1313, 1347, 1362, 1396, 1432, 1443, 1467, 1470, 1491, 1497, 1505, 1514, 1523, 1664, 2172, 2945, 2949, 2966, 3057, 3076, 3086, 3088, 3106, 3124, 3167, 3462, 3471, 3568, 3805
Zero-point energy: 549 kJ/mol
Entropy at 298.15 K (vibrations below 60 cm^-1 counted as 60): 439.6 J/(mol K)
Rotational constants (GHz): 1.962, 0.892, 0.715

### C#CC[C@](N)(O)CP(C)C, C7H14NOP

24
C#CC[C@](N)(O)CP(C)C C7H14NOP
C -3.524 0.761 -0.401
C -2.496 1.143 -0.904
C -1.228 1.593 -1.467
C -0.026 1.208 -0.589
N -0.092 1.747 0.761
O 1.072 1.800 -1.244
C 0.136 -0.308 -0.505
P 1.679 -0.798 0.388
C 1.050 -1.065 2.089
C 1.761 -2.545 -0.170
H -4.439 0.428 0.022
H -1.088 1.173 -2.463
H -1.231 2.680 -1.568
H -0.936 1.426 1.222
H -0.141 2.757 0.708
H 1.862 1.513 -0.771
H 0.212 -0.696 -1.523
H -0.745 -0.760 -0.041
H 0.841 -0.101 2.547
H 1.816 -1.571 2.676
H 0.144 -1.675 2.091
H 2.014 -2.581 -1.229
H 2.544 -3.064 0.381
H 0.815 -3.068 -0.013

Frequencies (harmonic, cm-1): 57, 69, 95, 136, 154, 195, 218, 228, 237, 284, 292, 304, 340, 358, 398, 434, 462, 549, 600, 641, 659, 694, 728, 748, 803, 815, 839, 894, 913, 920, 938, 970, 973, 1061, 1073, 1085, 1179, 1248, 1283, 1312, 1328, 1330, 1375, 1396, 1451, 1468, 1471, 1477, 1478, 1488, 1644, 2174, 3024, 3026, 3029, 3053, 3089, 3102, 3110, 3112, 3127, 3145, 3461, 3481, 3572, 3742
Zero-point energy: 528 kJ/mol
Entropy at 298.15 K (vibrations below 60 cm^-1 counted as 60): 463.9 J/(mol K)
Rotational constants (GHz): 1.692, 0.680, 0.620